**Calculated reaction energies (gas phase, 298.15 K, from a machine-learned potential, ±0.7 kcal/mol)**

| reaction | type | heat of reaction (kcal/mol) | ΔG (kcal/mol) |
| --- | --- | --- | --- |
| NC(=O)c1cnc(CO)cn1 + water (O) -> ammonia (N) + O=C(O)c1cnc(CO)cn1 | hydrolysis of the C(=O)-N bond | 4.6 | 5.0 |
| NC(=O)c1cnc(CO)cn1 + nitric acid (O[N+](=O)[O-]) -> NC(=O)c1ncc(CO)nc1[N+](=O)[O-] + water (O) | nitration of the aromatic ring with nitric acid | -20.0 | -18.9 |
| NC(=O)c1cnc(CO)cn1 + chlorine (ClCl) -> NC(=O)c1cnc(C(O)Cl)cn1 + hydrogen chloride (Cl) | chlorination of a saturated carbon | -32.6 | -31.7 |
| NC(=O)c1cnc(CO)cn1 + chlorine (ClCl) -> NC(=O)c1cnc(CO)c(Cl)n1 + hydrogen chloride (Cl) | chlorination of the aromatic ring | -30.3 | -29.5 |